Computed positions (Å) and forces (eV/Å, ±0.009), one bond to hydrogen stretched or pressed. Atoms in the order of the SMILES, hydrogens last

molecule,bond,relaxed length (Å),length (Å),"force on H, away from its neighbour (eV/Å)",energy above the relaxed shape (eV)
N#Cc1ccc(/C=N\OC(=O)CCN)cc1,C13–H23,1.089,1.416,-4.419,0.980
OB(O)C[C@H](F)c1ccccc1,C9–H19,1.080,0.951,6.732,0.386
COCC[C@H](C#N)c1ccccc1,C11–H24,1.080,1.405,-4.776,1.044
CC(C)[C@H]1CCC=C[C@H]1CN,C2–H15,1.094,1.313,-3.767,0.508
CCCOC(=S)COC(C)=O,C1–H14,1.089,1.002,3.698,0.147
C=C[C@H](C[C@@H](C=C)C1CC1)C(F)F,C1–H15,1.080,1.297,-4.208,0.557

N#Cc1ccc(/C=N\OC(=O)CCN)cc1

Positions:
N1 6.138 1.831 2.445
C2 5.026 1.564 2.273
C3 3.646 1.230 2.064
C4 2.822 0.959 3.158
C5 1.495 0.635 2.940
C6 0.964 0.567 1.645
C7 -0.456 0.199 1.570
N8 -1.250 -0.051 0.596
O9 -0.614 0.079 -0.647
C10 -1.413 -0.259 -1.716
O11 -0.928 -0.116 -2.801
C12 -2.795 -0.776 -1.435
C13 -3.503 -1.172 -2.717
N14 -2.835 -2.316 -3.331
C15 1.801 0.846 0.556
C16 3.130 1.176 0.768
H17 3.224 1.004 4.159
H18 0.855 0.426 3.787
H19 -0.961 0.096 2.523
H20 -3.344 -0.006 -0.892
H21 -2.715 -1.631 -0.763
H22 -3.571 -0.301 -3.376
H23 -4.824 -1.559 -2.383
H24 -3.412 -2.706 -4.063
H25 -1.976 -2.005 -3.765
H26 1.419 0.805 -0.449
H27 3.776 1.391 -0.071

Forces:
N1 0.104 0.027 0.016
C2 -0.121 -0.023 -0.019
C3 -0.002 -0.009 0.006
C4 0.025 0.011 -0.045
C5 -0.022 0.001 0.031
C6 -0.027 -0.016 0.021
C7 0.041 0.008 -0.016
N8 -0.006 0.001 0.011
O9 -0.042 -0.018 -0.031
C10 0.020 0.007 -0.023
O11 0.016 0.004 -0.044
C12 -0.294 -0.136 0.118
C13 -3.163 -1.101 0.819
N14 -0.376 -0.007 0.147
C15 -0.009 0.001 -0.048
C16 0.027 0.007 0.027
H17 -0.002 -0.001 0.012
H18 0.008 0.002 -0.015
H19 -0.011 -0.005 0.015
H20 0.009 -0.007 -0.009
H21 -0.001 0.023 -0.013
H22 -0.319 -0.103 0.049
H23 4.111 1.240 -1.045
H24 0.001 0.010 0.001
H25 0.035 0.087 0.015
H26 0.008 0.001 0.015
H27 -0.007 -0.004 0.003

OB(O)C[C@H](F)c1ccccc1

Positions:
O1 -3.191 -0.544 0.122
B2 -2.159 -0.335 0.991
O3 -1.806 -1.364 1.810
C4 -1.394 1.037 1.132
C5 0.098 0.882 1.359
F6 0.630 2.142 1.649
C7 0.805 0.317 0.158
C8 1.169 1.145 -0.902
C9 1.772 0.609 -2.033
C10 2.009 -0.760 -2.118
C11 1.651 -1.588 -1.061
C12 1.055 -1.051 0.076
H13 -3.369 0.207 -0.442
H14 -2.349 -2.141 1.659
H15 -1.548 1.680 0.263
H16 -1.811 1.562 1.998
H17 0.285 0.255 2.231
H18 0.995 2.210 -0.829
H19 2.024 1.180 -2.750
H20 2.477 -1.176 -2.998
H21 1.841 -2.651 -1.116
H22 0.779 -1.693 0.901

Forces:
O1 -0.001 -0.023 0.003
B2 -0.003 0.013 0.003
O3 -0.015 -0.038 0.006
C4 0.000 -0.013 0.011
C5 0.002 -0.030 0.018
F6 0.010 0.018 0.002
C7 -0.016 0.015 0.029
C8 -0.010 -0.101 0.052
C9 -1.734 -3.912 4.915
C10 -0.050 -0.046 0.126
C11 0.019 -0.048 -0.024
C12 0.009 0.028 -0.033
H13 -0.006 0.019 -0.012
H14 0.017 0.032 0.005
H15 -0.002 0.003 -0.011
H16 0.002 0.004 0.000
H17 -0.008 0.009 -0.013
H18 0.001 0.002 -0.006
H19 1.786 4.047 -5.075
H20 0.007 0.008 -0.010
H21 -0.004 0.019 0.004
H22 -0.005 -0.008 0.011

COCC[C@H](C#N)c1ccccc1

Positions:
C1 3.144 0.595 0.893
O2 2.017 1.282 0.398
C3 0.916 1.167 1.275
C4 -0.272 1.855 0.643
C5 -0.596 1.283 -0.751
C6 -1.740 2.010 -1.309
N7 -2.656 2.589 -1.713
C8 -0.858 -0.208 -0.710
C9 -2.083 -0.711 -0.275
C10 -2.284 -2.082 -0.179
C11 -1.263 -2.964 -0.518
C12 -0.041 -2.468 -0.958
C13 0.161 -1.095 -1.052
H14 2.936 -0.475 0.994
H15 3.447 0.986 1.868
H16 3.952 0.741 0.182
H17 0.696 0.109 1.460
H18 1.151 1.636 2.237
H19 -1.140 1.736 1.293
H20 -0.069 2.922 0.546
H21 0.261 1.468 -1.398
H22 -2.886 -0.028 -0.027
H23 -3.239 -2.462 0.155
H24 -1.469 -4.351 -0.423
H25 0.754 -3.147 -1.230
H26 1.113 -0.704 -1.385

Forces:
C1 0.002 -0.018 0.019
O2 -0.040 0.011 0.006
C3 0.034 0.006 -0.008
C4 0.014 0.019 -0.005
C5 0.025 -0.014 0.001
C6 -0.017 0.002 -0.010
N7 0.001 0.002 0.002
C8 -0.022 0.011 0.010
C9 0.122 0.029 -0.039
C10 -0.151 -0.376 0.053
C11 -0.589 -4.006 0.268
C12 0.035 -0.402 0.004
C13 -0.103 0.033 0.032
H14 0.003 0.010 -0.001
H15 0.002 0.003 -0.007
H16 0.007 -0.002 -0.005
H17 0.006 -0.005 -0.002
H18 -0.009 -0.008 -0.002
H19 -0.005 0.002 0.007
H20 -0.008 -0.011 0.000
H21 -0.003 0.003 0.004
H22 -0.011 -0.021 0.002
H23 0.003 0.020 -0.002
H24 0.703 4.713 -0.324
H25 -0.002 0.020 -0.001
H26 0.005 -0.021 -0.002

CC(C)[C@H]1CCC=C[C@H]1CN

Positions:
C1 1.544 -1.790 -1.225
C2 0.659 -1.506 -0.013
C3 -0.041 -2.803 0.391
C4 -0.340 -0.378 -0.306
C5 -1.328 -0.134 0.838
C6 -2.409 0.866 0.440
C7 -1.848 2.058 -0.272
C8 -0.622 2.081 -0.796
C9 0.350 0.936 -0.736
C10 1.577 1.363 0.082
N11 1.239 1.644 1.476
H12 2.243 -2.599 -1.009
H13 0.929 -2.101 -2.073
H14 2.126 -0.925 -1.538
H15 1.416 -1.128 0.991
H16 -0.549 -2.720 1.349
H17 0.685 -3.613 0.472
H18 -0.779 -3.092 -0.362
H19 -0.933 -0.700 -1.174
H20 -1.809 -1.069 1.124
H21 -0.778 0.233 1.704
H22 -2.963 1.191 1.323
H23 -3.144 0.380 -0.211
H24 -2.485 2.930 -0.377
H25 -0.275 2.981 -1.296
H26 0.726 0.789 -1.754
H27 2.018 2.227 -0.433
H28 2.327 0.573 0.072
H29 0.538 2.374 1.511
H30 2.052 1.996 1.965

Forces:
C1 0.134 0.040 0.183
C2 1.797 0.844 2.377
C3 0.173 0.069 0.161
C4 0.163 0.076 0.226
C5 -0.019 0.004 0.012
C6 -0.022 -0.027 -0.005
C7 -0.022 0.014 0.001
C8 0.025 -0.013 -0.012
C9 0.011 0.005 0.014
C10 -0.005 0.036 0.005
N11 0.038 0.001 -0.019
H12 -0.020 0.015 -0.006
H13 -0.047 0.003 0.011
H14 -0.002 0.005 -0.003
H15 -2.199 -1.097 -2.855
H16 -0.008 -0.003 -0.004
H17 -0.018 0.018 -0.005
H18 -0.003 0.034 -0.038
H19 0.028 -0.053 -0.009
H20 0.006 0.008 -0.005
H21 0.010 -0.004 -0.013
H22 0.003 -0.001 0.000
H23 0.010 0.009 0.005
H24 0.007 -0.011 -0.001
H25 0.000 0.004 0.000
H26 0.002 0.007 -0.012
H27 -0.005 0.005 0.001
H28 -0.011 0.005 -0.008
H29 -0.016 0.017 0.003
H30 -0.008 -0.009 -0.005

CCCOC(=S)COC(C)=O

Positions:
C1 1.715 -0.748 -1.574
C2 0.959 0.419 -2.193
C3 -0.533 0.323 -1.986
O4 -0.772 0.435 -0.569
C5 -2.003 0.269 -0.130
S6 -3.336 0.000 -1.025
C7 -2.084 0.368 1.379
O8 -0.837 0.649 2.001
C9 0.011 -0.401 2.074
C10 1.325 0.018 2.658
O11 -0.276 -1.508 1.704
H12 2.784 -0.660 -1.756
H13 1.377 -1.694 -1.996
H14 1.567 -0.792 -0.584
H15 1.313 1.366 -1.783
H16 1.136 0.453 -3.269
H17 -1.080 1.121 -2.487
H18 -0.936 -0.632 -2.324
H19 -2.742 1.191 1.640
H20 -2.499 -0.564 1.754
H21 1.169 0.498 3.621
H22 1.965 -0.851 2.766
H23 1.791 0.746 1.996

Forces:
C1 0.517 0.093 -3.428
C2 0.031 0.025 -0.059
C3 -0.026 0.019 -0.009
O4 0.029 -0.012 -0.011
C5 0.025 0.010 0.043
S6 -0.035 -0.008 -0.020
C7 0.002 -0.015 -0.011
O8 -0.001 -0.005 -0.002
C9 0.018 0.019 -0.003
C10 0.004 -0.011 -0.016
O11 -0.008 -0.018 -0.008
H12 0.009 0.003 -0.071
H13 0.023 0.016 -0.076
H14 -0.560 -0.135 3.653
H15 -0.008 -0.013 -0.009
H16 -0.011 0.016 -0.003
H17 0.007 -0.012 0.005
H18 -0.001 0.001 0.001
H19 -0.007 0.013 0.003
H20 -0.001 0.000 0.001
H21 -0.002 0.011 0.014
H22 -0.006 0.008 0.003
H23 0.000 -0.004 0.005

C=C[C@H](C[C@@H](C=C)C1CC1)C(F)F

Positions:
C1 -2.091 0.360 2.317
C2 -1.975 -0.366 1.206
C3 -0.795 -1.238 0.893
C4 -0.102 -0.811 -0.406
C5 0.603 0.537 -0.297
C6 1.838 0.528 0.565
C7 2.469 -0.543 1.046
C8 0.960 1.063 -1.670
C9 -0.096 1.743 -2.489
C10 1.037 2.543 -1.900
C11 -1.237 -2.683 0.820
F12 -2.074 -2.878 -0.237
F13 -0.163 -3.497 0.625
H14 -1.315 0.354 3.071
H15 -3.133 1.101 2.535
H16 -2.762 -0.341 0.459
H17 -0.089 -1.182 1.726
H18 -0.852 -0.746 -1.196
H19 0.609 -1.578 -0.716
H20 -0.100 1.255 0.141
H21 2.260 1.508 0.761
H22 3.377 -0.435 1.622
H23 2.111 -1.551 0.881
H24 1.676 0.455 -2.210
H25 -0.103 1.582 -3.556
H26 -1.072 1.856 -2.038
H27 1.793 2.922 -2.570
H28 0.806 3.187 -1.064
H29 -1.752 -3.021 1.718

Forces:
C1 -3.060 2.125 0.562
C2 -0.262 0.133 -0.025
C3 0.055 0.006 0.069
C4 -0.023 0.024 -0.025
C5 0.029 -0.017 0.006
C6 -0.024 0.022 -0.015
C7 0.028 -0.034 0.018
C8 0.006 -0.013 -0.004
C9 0.017 0.003 -0.009
C10 -0.002 0.001 -0.004
C11 -0.017 0.009 0.030
F12 -0.002 -0.002 -0.012
F13 0.017 -0.006 -0.007
H14 -0.119 0.131 0.093
H15 3.384 -2.402 -0.698
H16 0.019 -0.007 0.005
H17 0.002 -0.008 -0.013
H18 0.000 0.000 0.008
H19 0.002 -0.006 0.003
H20 -0.014 0.013 0.012
H21 -0.004 -0.001 0.002
H22 -0.016 -0.001 -0.012
H23 0.004 0.018 0.003
H24 -0.004 0.000 -0.004
H25 -0.002 0.004 0.003
H26 -0.009 0.001 0.002
H27 -0.002 -0.004 -0.001
H28 0.002 0.005 0.011
H29 -0.004 0.005 0.003